Conformers (computed, isolated molecules, atoms numbered as in the SMILES, hydrogens last, ±0.4 kJ/mol)

**N#C[C@](N)(Cc1ccc(C(F)(F)F)cc1)C1CC1**

| conformer | shape | energy above the lowest (kJ/mol) |
| --- | --- | --- |
| 1 | C2-C3-N4-H19 -55°; C2-C3-C5-C6 65°; C3-C5-C6-C7 -86°; C8-C9-C10-F11 154°; C2-C3-C16-C17 35° | 0.00 |
| 2 | C2-C3-N4-H19 -54°; C2-C3-C5-C6 -62°; C3-C5-C6-C7 -95°; C8-C9-C10-F11 -85°; C2-C3-C16-C17 32° | 3.12 |
| 3 | C2-C3-N4-H19 -69°; C2-C3-C5-C6 64°; C3-C5-C6-C7 -83°; C8-C9-C10-F11 71°; C2-C3-C16-C17 -164° | 5.40 |
| 4 | C2-C3-N4-H19 -48°; C2-C3-C5-C6 -171°; C3-C5-C6-C7 -81°; C8-C9-C10-F11 152°; C2-C3-C16-C17 -35° | 6.35 |
| 5 | C2-C3-N4-H19 49°; C2-C3-C5-C6 -64°; C3-C5-C6-C7 -95°; C8-C9-C10-F11 -65°; C2-C3-C16-C17 -95° | 7.75 |

**N#C[C@](N)(Cc1ccc(F)cc1)c1ccncc1**

| conformer | shape | energy above the lowest (kJ/mol) |
| --- | --- | --- |
| 1 | C2-C3-N4-H19 59°; C2-C3-C5-C6 65°; C3-C5-C6-C7 -86°; C2-C3-C13-C14 25° | 0.00 |
| 2 | C2-C3-N4-H19 60°; C2-C3-C5-C6 -63°; C3-C5-C6-C7 -92°; C2-C3-C13-C14 23° | 0.43 |
| 3 | C2-C3-N4-H19 -55°; C2-C3-C5-C6 -174°; C3-C5-C6-C7 -86°; C2-C3-C13-C14 32° | 5.61 |
| 4 | C2-C3-N4-H19 -174°; C2-C3-C5-C6 177°; C3-C5-C6-C7 -91°; C2-C3-C13-C14 -142° | 9.36 |

**N#C[C@](N)(Cc1ccc([N+](=O)[O-])cc1)C(F)F**

| conformer | shape | energy above the lowest (kJ/mol) |
| --- | --- | --- |
| 1 | C2-C3-N4-H18 55°; C2-C3-C5-C6 66°; C3-C5-C6-C7 -86°; C8-C9-N10-O11 -1°; C2-C3-C15-F16 57° | 0.00 |
| 2 | C2-C3-N4-H18 178°; C2-C3-C5-C6 -64°; C3-C5-C6-C7 83°; C8-C9-N10-O11 -179°; C2-C3-C15-F16 -65° | 4.98 |
| 3 | C2-C3-N4-H18 -59°; C2-C3-C5-C6 68°; C3-C5-C6-C7 -83°; C8-C9-N10-O11 179°; C2-C3-C15-F16 66° | 6.37 |
| 4 | C2-C3-N4-H18 60°; C2-C3-C5-C6 -170°; C3-C5-C6-C7 -80°; C8-C9-N10-O11 -180°; C2-C3-C15-F16 -59° | 6.89 |
| 5 | C2-C3-N4-H18 58°; C2-C3-C5-C6 -61°; C3-C5-C6-C7 -95°; C8-C9-N10-O11 2°; C2-C3-C15-F16 -69° | 7.23 |